Calculated positions (Å) and forces (eV/Å, ±0.009), one bond to hydrogen stretched or pressed. Atoms in the order of the SMILES, hydrogens last

| molecule | bond | relaxed length (Å) | length (Å) | force on H, away from its neighbour (eV/Å) | energy above the relaxed shape (eV) |
| --- | --- | --- | --- | --- | --- |
| CC#C/C=C\CO | C6–H14 | 1.09 | 1.20 | -2.63 | 0.16 |
| COC=C=CCCO | C6–H14 | 1.10 | 0.96 | 6.30 | 0.36 |
| O=C(/C=C/C1CC1)OCc1cccs1 | C7–H21 | 1.07 | 1.40 | -4.75 | 1.04 |

**CC#C/C=C\CO**

{"atoms": ["C", "C", "C", "C", "C", "C", "O", "H", "H", "H", "H", "H", "H", "H", "H"],
 "positions": [[-1.18, -0.55, 2.84], [-0.98, -0.57, 1.39], [-0.82, -0.58, 0.2], [-0.66, -0.64, -1.22], [0.19, 0.12, -1.93], [1.12, 1.13, -1.33], [2.48, 0.81, -1.61], [-2.22, -0.35, 3.08], [-0.57, 0.22, 3.3], [-0.9, -1.51, 3.28], [-1.28, -1.36, -1.74], [0.25, -0.01, -3.0], [0.95, 1.22, -0.26], [0.94, 2.21, -1.82], [2.65, -0.05, -1.23]],
 "forces": [[0.0, 0.02, 0.02], [0.01, 0.0, -0.07], [-0.02, 0.0, 0.07], [0.0, 0.0, 0.0], [0.03, 0.1, -0.04], [-0.32, 2.06, -0.99], [-0.09, 0.11, -0.03], [0.01, 0.0, 0.0], [-0.01, 0.0, -0.01], [-0.01, 0.0, 0.0], [0.01, 0.01, 0.01], [0.0, 0.0, 0.0], [0.0, 0.09, -0.05], [0.38, -2.36, 1.09], [-0.01, -0.02, 0.01]]}

**COC=C=CCCO**

{"atoms": ["C", "O", "C", "C", "C", "C", "C", "O", "H", "H", "H", "H", "H", "H", "H", "H", "H", "H"],
 "positions": [[-0.66, -0.49, -2.51], [0.52, 0.29, -2.55], [1.27, 0.24, -1.42], [0.97, -0.4, -0.31], [0.67, -1.03, 0.8], [-0.08, -0.44, 1.96], [-0.32, 1.05, 1.87], [-1.2, 1.41, 0.81], [-0.42, -1.54, -2.36], [-1.32, -0.16, -1.71], [-1.15, -0.35, -3.47], [2.19, 0.8, -1.52], [0.98, -2.07, 0.91], [0.41, -0.62, 2.77], [-1.04, -0.96, 2.06], [-0.8, 1.4, 2.78], [0.63, 1.58, 1.77], [-0.7, 1.32, 0.0]],
 "forces": [[0.0, -0.02, 0.02], [-0.01, 0.0, -0.02], [0.01, -0.01, 0.04], [0.01, 0.0, -0.06], [-0.06, 0.05, -0.07], [-3.08, 1.13, -4.98], [-0.06, -0.05, -0.13], [-0.01, 0.06, 0.02], [0.0, 0.02, 0.0], [0.0, 0.0, -0.01], [-0.01, 0.0, -0.01], [0.01, 0.01, 0.0], [0.02, -0.02, 0.01], [3.24, -1.2, 5.27], [-0.05, 0.04, -0.1], [-0.01, 0.01, 0.02], [0.01, 0.0, 0.0], [0.0, -0.01, -0.01]]}

**O=C(/C=C/C1CC1)OCc1cccs1**

{"atoms": ["O", "C", "C", "C", "C", "C", "C", "O", "C", "C", "C", "C", "C", "S", "H", "H", "H", "H", "H", "H", "H", "H", "H", "H", "H", "H"],
 "positions": [[0.33, 1.19, 0.89], [0.02, 0.93, -0.25], [0.8, 0.11, -1.2], [1.98, -0.39, -0.82], [2.85, -1.21, -1.67], [4.34, -1.08, -1.5], [3.66, -2.31, -1.01], [-1.12, 1.37, -0.83], [-1.98, 2.15, 0.03], [-2.85, 1.29, 0.87], [-2.6, 0.79, 2.12], [-3.65, -0.02, 2.61], [-4.69, -0.12, 1.73], [-4.39, 0.76, 0.3], [0.38, -0.05, -2.18], [2.32, -0.18, 0.18], [2.49, -1.41, -2.67], [4.69, -0.36, -0.77], [4.94, -1.15, -2.39], [3.54, -2.43, 0.06], [3.83, -3.5, -1.73], [-1.36, 2.78, 0.66], [-2.56, 2.76, -0.66], [-1.67, 0.99, 2.64], [-3.64, -0.51, 3.58], [-5.61, -0.66, 1.85]],
 "forces": [[0.0, -0.01, -0.01], [0.0, 0.03, 0.0], [0.02, -0.02, -0.01], [-0.05, 0.01, 0.07], [0.01, -0.18, -0.12], [0.03, -0.17, -0.06], [0.5, -3.4, -2.33], [0.02, -0.01, 0.0], [0.0, -0.01, 0.0], [-0.02, 0.0, 0.01], [0.01, 0.0, 0.0], [0.0, -0.01, 0.01], [0.02, 0.02, -0.02], [0.0, -0.01, 0.01], [0.0, 0.0, 0.01], [-0.01, 0.0, -0.01], [0.01, 0.02, 0.01], [0.02, -0.03, 0.03], [0.0, 0.03, -0.02], [0.03, -0.27, -0.05], [-0.58, 4.0, 2.49], [0.0, 0.0, 0.0], [0.0, 0.0, 0.0], [0.0, 0.0, 0.0], [0.0, 0.01, -0.01], [-0.02, -0.01, 0.0]]}